**Proton affinities (calculated, gas phase, 298.15 K, ±0.4 kcal/mol)**

N#CC(F)CC(=O)O:

ion formed: atom, proton affinity (kcal/mol)
- [NH+]#CC(F)CC(=O)O: N, 184.1
- N#CC(F)CC(O)=[OH+]: O, 182.6
- N#CC(F)CC(=O)[OH2+]: O, 165.1

N#CC(F)CCl:

- [NH+]#CC(F)CCl: N, 178.0

N#CC(N)CC(=O)O:

- N#CC([NH3+])CC(=O)O: N, 207.4
- [NH+]#CC(N)CC(=O)O: N, 193.0

N#CC(N)CCCl:

- N#CC([NH3+])CCCl: N, 204.8
- [NH+]#CC(N)CCCl: N, 188.7

N#CC(N)CCN:

- N#CC(N)CC[NH3+]: N, 222.7
- N#CC([NH3+])CCN: N, 219.0
- [NH+]#CC(N)CCN: N, 194.8

N#CC(O)CC1CC1:

- [NH+]#CC(O)CC1CC1: N, 189.3
- N#CC([OH2+])CC1CC1: O, 179.7